# Heats of reaction (calculated, isolated molecules, 298.15 K, ±0.6 kcal/mol)

| reaction | ΔH (kcal/mol) | ΔG (kcal/mol) |
| --- | --- | --- |
| C=CCC(C=C)C=O + Cl → C=CC(C=O)CCCCl | -15.1 | -4.3 |
| C=CC1CC(C(C)=O)CCC1CN + BrBr → CC(=O)C1CCC(CN)C(C(Br)CBr)C1 | -27.2 | -15.3 |
| CCOC1CCNCO1 + C → CC + COC1CCNCO1 | 5.8 | 5.0 |
| C=Cc1cc[nH]c1SC + Br → CSc1[nH]ccc1C(C)Br | -17.3 | -6.3 |